# Computed proton affinities (gas phase, 298.15 K, ±0.5 kcal/mol)

## OCCC1OC1B(O)O

ion formed: atom, proton affinity (kcal/mol)
- OCCC1[OH+]C1B(O)O: O, 202.7
- OB(O)C1OC1CC[OH2+]: O, 200.6

## O=CCOCc1ccccc1

- O=CC[OH+]Cc1ccccc1: O, 200.6
- [OH+]=CCOCc1ccccc1: O, 198.0

## NC=CC=CC1CCC1

- [NH3+]C=CC=CC1CCC1: N, 212.0

## CC(C)c1cnc(N)s1

- CC(C)c1c[nH+]c(N)s1: N, 227.8
- CC(C)c1cnc([NH3+])s1: N, 204.1

## O=C1OC([N+](=O)[O-])CC1Cc1ccccc1

- O=[N+]([O-])C1CC(Cc2ccccc2)C(=[OH+])O1: O, 196.3

## COCC1=CCCC1Cc1ccccc1

- C[OH+]CC1=CCCC1Cc1ccccc1: O, 211.4